## Vibrations (computed, isolated molecules, harmonic)

### CCC(=O)OC[N+](=O)[O-], C4H7NO4

Vibrational wavenumbers, cm⁻¹: 45, 48, 72, 101, 214, 216, 328, 357, 378, 552, 570, 574, 665, 731, 813, 844, 918, 1014, 1089, 1118, 1119, 1154, 1191, 1292, 1305, 1380, 1398, 1417, 1431, 1469, 1476, 1505, 1512, 1642, 1833, 3060, 3061, 3098, 3123, 3141, 3144, 3205
Zero-point energy: 321 kJ/mol
Entropy at 298.15 K (vibrations below 60 cm^-1 counted as 60): 404.7 J/(mol K)
Rotational constants (GHz): 4.270, 0.871, 0.849

### CCC(=O)OCc1ccc(C#N)cc1, C11H11NO2

Vibrational wavenumbers, cm⁻¹: 21, 35, 45, 77, 96, 138, 187, 200, 223, 274, 308, 384, 408, 415, 444, 529, 548, 574, 591, 655, 664, 706, 762, 813, 833, 852, 858, 875, 978, 991, 996, 1009, 1042, 1044, 1117, 1118, 1131, 1199, 1208, 1219, 1246, 1286, 1291, 1323, 1355, 1386, 1417, 1428, 1445, 1472, 1498, 1503, 1511, 1549, 1615, 1662, 1795, 2282, 3056, 3058, 3089, 3097, 3136, 3142, 3150, 3185, 3202, 3211, 3215
Zero-point energy: 521 kJ/mol
Entropy at 298.15 K (vibrations below 60 cm^-1 counted as 60): 484.3 J/(mol K)
Rotational constants (GHz): 1.564, 0.309, 0.290

### CCC(=O)OCc1ccc(OC)cc1, C11H14O3

Vibrational wavenumbers, cm⁻¹: 26, 34, 47, 73, 88, 134, 173, 206, 235, 245, 270, 306, 359, 386, 424, 437, 495, 528, 572, 599, 646, 665, 728, 774, 814, 828, 838, 854, 863, 958, 979, 981, 1006, 1033, 1039, 1082, 1116, 1117, 1131, 1183, 1196, 1212, 1216, 1250, 1282, 1290, 1299, 1337, 1361, 1384, 1416, 1427, 1457, 1472, 1480, 1497, 1503, 1507, 1511, 1518, 1558, 1631, 1664, 1790, 3023, 3056, 3057, 3088, 3091, 3097, 3134, 3141, 3147, 3158, 3176, 3196, 3207, 3222
Zero-point energy: 612 kJ/mol
Entropy at 298.15 K (vibrations below 60 cm^-1 counted as 60): 496.0 J/(mol K)
Rotational constants (GHz): 1.449, 0.307, 0.283

### CCC(=O)OCc1ccco1, C8H10O3

Vibrational wavenumbers, cm⁻¹: 37, 45, 60, 76, 170, 198, 222, 275, 348, 378, 504, 582, 612, 647, 663, 753, 767, 815, 841, 849, 889, 901, 940, 982, 1000, 1032, 1041, 1110, 1116, 1118, 1185, 1211, 1256, 1259, 1291, 1327, 1385, 1413, 1427, 1435, 1472, 1481, 1503, 1511, 1541, 1644, 1794, 3057, 3057, 3096, 3101, 3135, 3140, 3163, 3262, 3273, 3292
Zero-point energy: 447 kJ/mol
Entropy at 298.15 K (vibrations below 60 cm^-1 counted as 60): 433.8 J/(mol K)
Rotational constants (GHz): 2.575, 0.576, 0.547

### CCCC(=O)OCB(O)O, C5H11BO4

Vibrational wavenumbers, cm⁻¹: 17, 39, 55, 74, 125, 136, 236, 246, 260, 291, 358, 448, 451, 503, 584, 640, 648, 752, 761, 817, 884, 902, 914, 948, 1016, 1040, 1058, 1069, 1115, 1125, 1233, 1246, 1275, 1296, 1327, 1352, 1392, 1418, 1420, 1471, 1481, 1489, 1504, 1508, 1518, 1802, 3038, 3044, 3060, 3066, 3082, 3103, 3113, 3121, 3130, 3844, 3860
Zero-point energy: 453 kJ/mol
Entropy at 298.15 K (vibrations below 60 cm^-1 counted as 60): 451.7 J/(mol K)
Rotational constants (GHz): 2.551, 0.558, 0.480

### CCCC(=O)OCC(N)=O, C6H11NO3

Vibrational wavenumbers, cm⁻¹: 22, 37, 63, 102, 122, 174, 200, 270, 273, 301, 319, 408, 523, 542, 555, 585, 666, 671, 798, 872, 892, 917, 960, 1027, 1047, 1074, 1106, 1111, 1139, 1216, 1259, 1259, 1308, 1361, 1384, 1409, 1419, 1424, 1468, 1490, 1493, 1508, 1518, 1616, 1778, 1808, 3039, 3046, 3056, 3087, 3089, 3099, 3117, 3128, 3140, 3613, 3755
Zero-point energy: 459 kJ/mol
Entropy at 298.15 K (vibrations below 60 cm^-1 counted as 60): 445.4 J/(mol K)
Rotational constants (GHz): 3.720, 0.535, 0.501